# Reaction thermochemistry (computed, isolated molecules, 298.15 K, ±0.6 kcal/mol)

reaction: type; heat of reaction (kcal/mol); Gibbs energy of reaction (kcal/mol); log10 K
NC(=O)c1cnc(O)nc1 + O = N + O=C(O)c1cnc(O)nc1: hydrolysis of the C(=O)-N bond; -0.1; 0.2; -0.1
NC(=O)c1cnc(O)nc1 + C = Cc1cnc(O)nc1 + NC=O: exchange of groups with methane; 7.5; 4.5; -3.3
NC(=O)c1cnc(O)nc1 + O[N+](=O)[O-] = NC(=O)c1cnc(O)nc1[N+](=O)[O-] + O: nitration of the aromatic ring with nitric acid; -23.6; -22.0; 16.1
NC(=O)c1cnc(O)nc1 + ClCl = NC(=O)c1cnc(O)nc1Cl + Cl: chlorination of the aromatic ring; -29.1; -28.3; 20.8
CSCNC(=O)OCO + ClCl = CSC(Cl)NC(=O)OCO + Cl: chlorination of a saturated carbon; -27.4; -27.0; 19.8
CSCNC(=O)OCO + O = CSCNC(=O)O + OCO: hydrolysis of the C(=O)-O bond; 3.9; 2.3; -1.7
CSCNC(=O)OCO = CSCNC(=O)OC=O + [H][H]: loss of hydrogen from the alcohol; 14.0; 4.5; -3.3
CSCNC(=O)OCO + O = CSCN + O=C(O)OCO: hydrolysis of the C(=O)-N bond; 8.9; 7.4; -5.4
CSCNC(=O)OCO + ClCl = CSCNC(=O)OC(O)Cl + Cl: chlorination of a saturated carbon; -30.1; -29.3; 21.4
CSCNC(=O)OCO + OO = CS(=O)CNC(=O)OCO + O: oxidation of the sulfur atom with hydrogen peroxide; -52.0; -50.5; 37.0